Tautomers, calculated (isolated molecules, 298.15 K, ±1.4 kJ/mol)

tautomer A,tautomer B,ΔH (A to B) (kJ/mol),ΔG (A to B) (kJ/mol),B at equilibrium (%)
OC=CC(O)=CO,O=CC(O)C=CO,-24.0,-21.0,>99
O=CCC(O)C=O,O=CC(O)C=CO,24.1,26.3,<1
O=CCC(O)=CO,O=CC(O)C=CO,6.6,7.8,4
O=CC=C(O)CO,O=CC(O)C=CO,37.7,38.0,<1
O=CC(Cl)=CC=CO,O=CC=CC(Cl)C=O,5.6,1.7,33
O=CCC=C(Cl)C=O,O=CC=CC(Cl)C=O,13.4,12.0,<1
O=CC=CC(Cl)=CO,O=CC=CC(Cl)C=O,-7.0,-9.4,98